Calculated heats of reaction (gas phase, 298.15 K, machine-learned potential, ±0.8 kcal/mol)

{"reaction": "C#CSc1cncnc1SC + hydrogen ([H][H]) = C=CSc1cncnc1SC", "type": "hydrogenation of the C#C bond to C=C", "delta_h_kcal_per_mol": -44.3, "delta_g_kcal_per_mol": -35.7}
{"reaction": "C#CSc1cncnc1SC + chlorine (ClCl) = C#CSc1cncnc1SCCl + hydrogen chloride (Cl)", "type": "chlorination of a saturated carbon", "delta_h_kcal_per_mol": -25.2, "delta_g_kcal_per_mol": -24.4}
{"reaction": "C#CSc1cncnc1SC + hydrogen peroxide (OO) = C#CS(=O)c1cncnc1SC + water (O)", "type": "oxidation of the sulfur atom with hydrogen peroxide", "delta_h_kcal_per_mol": -41.4, "delta_g_kcal_per_mol": -40.3}
{"reaction": "C#CSc1cncnc1SC + nitric acid (O[N+](=O)[O-]) = C#CSc1c(SC)ncnc1[N+](=O)[O-] + water (O)", "type": "nitration of the aromatic ring with nitric acid", "delta_h_kcal_per_mol": -22.9, "delta_g_kcal_per_mol": -21.7}
{"reaction": "C#CSc1cncnc1SC + chlorine (ClCl) = C#CSc1cnc(Cl)nc1SC + hydrogen chloride (Cl)", "type": "chlorination of the aromatic ring", "delta_h_kcal_per_mol": -29.8, "delta_g_kcal_per_mol": -29.3}
{"reaction": "C#CSc1cncnc1SC + nitric acid (O[N+](=O)[O-]) = C#CSc1cnc([N+](=O)[O-])nc1SC + water (O)", "type": "nitration of the aromatic ring with nitric acid", "delta_h_kcal_per_mol": -24.8, "delta_g_kcal_per_mol": -23.5}
{"reaction": "C#CSc1cncnc1SC + chlorine (ClCl) = C#CSc1c(Cl)ncnc1SC + hydrogen chloride (Cl)", "type": "chlorination of the aromatic ring", "delta_h_kcal_per_mol": -28.9, "delta_g_kcal_per_mol": -28.2}
{"reaction": "C#CSc1cncnc1SC + hydrogen peroxide (OO) = C#CSc1cncnc1S(C)=O + water (O)", "type": "oxidation of the sulfur atom with hydrogen peroxide", "delta_h_kcal_per_mol": -40.2, "delta_g_kcal_per_mol": -38.7}
{"reaction": "CC(=O)Nc1ccc(C(F)(F)F)nn1 + nitric acid (O[N+](=O)[O-]) = CC(=O)Nc1cc([N+](=O)[O-])c(C(F)(F)F)nn1 + water (O)", "type": "nitration of the aromatic ring with nitric acid", "delta_h_kcal_per_mol": -18.1, "delta_g_kcal_per_mol": -16.6}
{"reaction": "CC(=O)Nc1ccc(C(F)(F)F)nn1 + chlorine (ClCl) = CC(=O)Nc1nnc(C(F)(F)F)cc1Cl + hydrogen chloride (Cl)", "type": "chlorination of the aromatic ring", "delta_h_kcal_per_mol": -22.9, "delta_g_kcal_per_mol": -21.7}
{"reaction": "CC(=O)Nc1ccc(C(F)(F)F)nn1 + methane (C) = ethane (CC) + O=CNc1ccc(C(F)(F)F)nn1", "type": "exchange of groups with methane", "delta_h_kcal_per_mol": 9.5, "delta_g_kcal_per_mol": 9.3}
{"reaction": "CC(=O)Nc1ccc(C(F)(F)F)nn1 + methane (C) = CC(=O)Nc1ccc(C)nn1 + fluoroform (FC(F)F)", "type": "exchange of groups with methane", "delta_h_kcal_per_mol": 0.9, "delta_g_kcal_per_mol": -1.7}
{"reaction": "CC(=O)Nc1ccc(C(F)(F)F)nn1 + chlorine (ClCl) = O=C(CCl)Nc1ccc(C(F)(F)F)nn1 + hydrogen chloride (Cl)", "type": "chlorination of a saturated carbon", "delta_h_kcal_per_mol": -25.4, "delta_g_kcal_per_mol": -24.2}
{"reaction": "CC(=O)Nc1ccc(C(F)(F)F)nn1 + water (O) = acetic acid (CC(=O)O) + Nc1ccc(C(F)(F)F)nn1", "type": "hydrolysis of the C(=O)-N bond", "delta_h_kcal_per_mol": 1.0, "delta_g_kcal_per_mol": -0.5}
{"reaction": "CC(=O)Nc1ccc(C(F)(F)F)nn1 + nitric acid (O[N+](=O)[O-]) = CC(=O)Nc1nnc(C(F)(F)F)cc1[N+](=O)[O-] + water (O)", "type": "nitration of the aromatic ring with nitric acid", "delta_h_kcal_per_mol": -18.6, "delta_g_kcal_per_mol": -16.6}
{"reaction": "CC(=O)Nc1ccc(C(F)(F)F)nn1 + chlorine (ClCl) = CC(=O)Nc1cc(Cl)c(C(F)(F)F)nn1 + hydrogen chloride (Cl)", "type": "chlorination of the aromatic ring", "delta_h_kcal_per_mol": -24.9, "delta_g_kcal_per_mol": -24.2}
{"reaction": "COCO[N+](=O)[O-] + water (O) = COCO + nitric acid (O[N+](=O)[O-])", "type": "hydrolysis of the nitrate", "delta_h_kcal_per_mol": 3.2, "delta_g_kcal_per_mol": 2.1}
{"reaction": "COCO[N+](=O)[O-] + chlorine (ClCl) = O=[N+]([O-])OCOCCl + hydrogen chloride (Cl)", "type": "chlorination of a saturated carbon", "delta_h_kcal_per_mol": -30.6, "delta_g_kcal_per_mol": -29.9}
{"reaction": "COCO[N+](=O)[O-] + chlorine (ClCl) = COC(Cl)O[N+](=O)[O-] + hydrogen chloride (Cl)", "type": "chlorination of a saturated carbon", "delta_h_kcal_per_mol": -28.4, "delta_g_kcal_per_mol": -28.0}